## Conformers (computed, gas phase, atoms numbered as in the SMILES, hydrogens last, from a machine-learned potential, ±0.1 kcal/mol)

### CC(=O)N[C@@H]1C(=O)OC[C@H]1c1ccccc1

| conformer | shape | energy above the lowest (kcal/mol) |
| --- | --- | --- |
| 1 | C1-C2-N4-C5 171°; C2-N4-C5-C6 -124°; C9-C10-C11-C12 -73° | 0.00 |
| 2 | C1-C2-N4-C5 167°; C2-N4-C5-C6 -122°; C9-C10-C11-C12 108° | 0.01 |
| 3 | C1-C2-N4-C5 173°; C2-N4-C5-C6 -136°; C9-C10-C11-C12 83° | 0.24 |
| 4 | C1-C2-N4-C5 -174°; C2-N4-C5-C6 52°; C9-C10-C11-C12 -126° | 1.01 |
| 5 | C1-C2-N4-C5 168°; C2-N4-C5-C6 -172°; C9-C10-C11-C12 28° | 1.59 |

### FC(F)(F)Oc1cccc(CCl)c1

| conformer | shape | energy above the lowest (kcal/mol) |
| --- | --- | --- |
| 1 | F1-C2-O5-C6 -180°; C2-O5-C6-C7 -180°; C9-C10-C11-Cl12 92° | 0.00 |
| 2 | F1-C2-O5-C6 -179°; C2-O5-C6-C7 -1°; C9-C10-C11-Cl12 88° | 0.02 |

### CC(=O)[C@@H]1[C@@H](Cl)S[C@@]2(NN)CSCS[C@H]2CC[C@@H]1S(C)(=O)=O

| conformer | shape | energy above the lowest (kcal/mol) |
| --- | --- | --- |
| 1 | C1-C2-C4-C5 -127°; S7-C8-N9-N10 -78°; C8-N9-N10-H29 139°; C17-C18-S19-C20 69°; S7 on C8 equatorial; N9 on C8 axial; C16 on C15 axial | 0.00 |
| 2 | C1-C2-C4-C5 57°; S7-C8-N9-N10 -78°; C8-N9-N10-H29 138°; C17-C18-S19-C20 180°; S7 on C8 equatorial; N9 on C8 axial; C16 on C15 axial | 2.09 |
| 3 | C1-C2-C4-C5 -132°; S7-C8-N9-N10 59°; C8-N9-N10-H29 -85°; C17-C18-S19-C20 68° | 2.90 |
| 4 | C1-C2-C4-C5 -159°; S7-C8-N9-N10 53°; C8-N9-N10-H29 -29°; C17-C18-S19-C20 159°; hydrogen bond N9-H···O3 2.03 Å | 6.05 |

### CC(=O)[C@@H]1[C@H](Cl)S[C@@]2(NN)CSCS[C@H]2CC[C@H]1S(C)(=O)=O

| conformer | shape | energy above the lowest (kcal/mol) |
| --- | --- | --- |
| 1 | C1-C2-C4-C5 -104°; S7-C8-N9-N10 78°; C8-N9-N10-H29 -144°; C17-C18-S19-C20 -131°; S7 on C8 equatorial; N9 on C8 axial; C16 on C15 axial | 0.00 |
| 2 | C1-C2-C4-C5 -89°; S7-C8-N9-N10 68°; C8-N9-N10-H29 -142°; C17-C18-S19-C20 -137°; S7 on C8 equatorial; N9 on C8 axial; C16 on C15 axial | 1.92 |
| 3 | C1-C2-C4-C5 56°; S7-C8-N9-N10 79°; C8-N9-N10-H29 48°; C17-C18-S19-C20 76°; S7 on C8 equatorial; N9 on C8 axial; C16 on C15 axial | 2.12 |
| 4 | C1-C2-C4-C5 -103°; S7-C8-N9-N10 -66°; C8-N9-N10-H29 -142°; C17-C18-S19-C20 -129° | 3.57 |
| 5 | C1-C2-C4-C5 63°; S7-C8-N9-N10 65°; C8-N9-N10-H29 48°; C17-C18-S19-C20 68°; S7 on C8 equatorial; N9 on C8 axial; C16 on C15 axial | 4.41 |